# Vibrations of C[C@@H](N)C(=O)NC[N+](=O)[O-], C4H9N3O3, computed (isolated molecules, harmonic)

Frequencies (harmonic, cm-1): 46, 50, 52, 72, 219, 224, 250, 293, 324, 351, 396, 504, 535, 569, 647, 687, 704, 773, 842, 884, 893, 946, 1028, 1060, 1102, 1154, 1199, 1228, 1288, 1309, 1359, 1368, 1380, 1409, 1411, 1467, 1504, 1507, 1545, 1630, 1663, 1776, 3042, 3044, 3120, 3121, 3144, 3193, 3508, 3584, 3595
Zero-point energy: 95.8 kcal/mol
Entropy at 298.15 K (vibrations below 60 cm^-1 counted as 60): 429.9 J/(mol K)
Rotational constants (GHz): 2.953, 0.732, 0.671